A relaxed molecule, calculated positions (Å). Atoms in the order of the SMILES, hydrogens last

CS[C@@H](CS(C)(=O)=O)OC(C)=O:

atom x y z
C1 -0.985 2.369 0.218
S2 0.304 1.437 -0.639
C3 0.183 -0.141 0.237
C4 -0.021 -1.323 -0.691
S5 -1.656 -1.393 -1.417
C6 -1.543 -0.530 -2.951
O7 -1.905 -2.772 -1.716
O8 -2.548 -0.669 -0.556
O9 1.394 -0.445 0.942
C10 1.580 0.231 2.101
C11 2.908 -0.104 2.703
O12 0.771 0.996 2.555
H13 -0.736 2.458 1.271
H14 -1.946 1.881 0.082
H15 -1.006 3.353 -0.245
H16 -0.643 -0.062 0.940
H17 0.045 -2.252 -0.125
H18 0.717 -1.351 -1.492
H19 -2.542 -0.581 -3.376
H20 -0.833 -1.045 -3.591
H21 -1.243 0.497 -2.762
H22 3.030 -1.183 2.766
H23 3.695 0.282 2.058
H24 2.981 0.346 3.687